Reaction enthalpies from bond strengths, computed (isolated molecules, 298.15 K, bond dissociation enthalpies in kJ/mol, machine-learned potential, ±2 kJ/mol)

C=Cc1ccc(F)cn1 + ClCl (chlorine) -> C=Cc1ccc(F)c(Cl)n1 + Cl (hydrogen chloride); broken C-H in C=Cc1ccc(F)cn1 450.1, Cl-Cl in ClCl (chlorine) 242.0; formed C-Cl in C=Cc1ccc(F)c(Cl)n1 382.2, H-Cl in Cl (hydrogen chloride) 431.1; ΔH 692.1 - 813.3 = -121.2 kJ/mol

C=Cc1ccc(N)nc1 + ClCl (chlorine) -> C=CCl (vinyl chloride) + Nc1ccc(Cl)cn1; broken C-C in C=Cc1ccc(N)nc1 493.5, Cl-Cl in ClCl (chlorine) 242.0; formed C-Cl in C=CCl (vinyl chloride) 396.0, C-Cl in Nc1ccc(Cl)cn1 407.9; ΔH 735.5 - 803.9 = -68.4 kJ/mol